# Electron affinities of radicals (calculated, gas phase, 298.15 K, ±0.5 kcal/mol)

radical                 anion                    electron affinity (kcal/mol)
CC(C)C(C[CH]C(=O)O)N=O  CC(C)C(C[CH-]C(=O)O)N=O  47.6
CC(C)C(CCC([O])=O)N=O   CC(C)C(CCC(=O)[O-])N=O   84.1